# Calculated reaction energies (isolated molecules, 298.15 K, machine-learned potential, ±3 kJ/mol)

reaction: ΔH (kJ/mol)
COC(CC(N)=O)(OC)c1ccc([N+](=O)[O-])cc1Cl + Cl -> COC(CC(N)=O)(OC)c1ccc([N+](=O)[O-])cc1 + ClCl: 98.3
COC(CC(=O)O)(OC)c1ccc([N+](=O)[O-])cc1 + N -> COC(CC(N)=O)(OC)c1ccc([N+](=O)[O-])cc1 + O: -8.6
COC(CC(N)=O)(OC)c1ccc([N+](=O)[O-])cc1[N+](=O)[O-] + O -> COC(CC(N)=O)(OC)c1ccc([N+](=O)[O-])cc1 + O[N+](=O)[O-]: 95.9
COC(CC(N)=O)(OCCl)c1ccc([N+](=O)[O-])cc1 + Cl -> COC(CC(N)=O)(OC)c1ccc([N+](=O)[O-])cc1 + ClCl: 125.8
COC(CC(N)=O)(OC)c1ccc([N+](=O)[O-])c([N+](=O)[O-])c1 + O -> COC(CC(N)=O)(OC)c1ccc([N+](=O)[O-])cc1 + O[N+](=O)[O-]: 78.8
CCC(OC)(OC)c1ccc([N+](=O)[O-])cc1 + NC=O -> COC(CC(N)=O)(OC)c1ccc([N+](=O)[O-])cc1 + C: -31.7
COC(CC(N)=O)OC + Cc1ccc([N+](=O)[O-])cc1 -> COC(CC(N)=O)(OC)c1ccc([N+](=O)[O-])cc1 + C: -19.1
COC(OC)(c1ccc([N+](=O)[O-])cc1)C(Cl)C(N)=O + Cl -> COC(CC(N)=O)(OC)c1ccc([N+](=O)[O-])cc1 + ClCl: 95.5
COC(CC1(Cl)CC1)(OC)C(N)=O + Cl -> COC(CC1CC1)(OC)C(N)=O + ClCl: 128.2
COC(CC(C)C)(OC)C(N)=O -> COC(CC1CC1)(OC)C(N)=O + [H][H]: 153.0
CCCCC(OC)(OC)C(N)=O -> COC(CC1CC1)(OC)C(N)=O + [H][H]: 153.0
COC(CC1CC1Cl)(OC)C(N)=O + Cl -> COC(CC1CC1)(OC)C(N)=O + ClCl: 118.3
CC1CC1 + COC(C)(OC)C(N)=O -> COC(CC1CC1)(OC)C(N)=O + C: -10.0
CCC1CC1 + COC(OC)C(N)=O -> COC(CC1CC1)(OC)C(N)=O + C: -31.3
COC(CC1CC1)(OC)C(=O)O + N -> COC(CC1CC1)(OC)C(N)=O + O: -19.4
COC(CC1CC1Cl)OC + Cl -> COC(CC1CC1)OC + ClCl: 118.5
CC1CC1 + COC(C)OC -> COC(CC1CC1)OC + C: -12.1
COC(CC(C)C)OC -> COC(CC1CC1)OC + [H][H]: 156.6
COC(OC)C(Cl)C1CC1 + Cl -> COC(CC1CC1)OC + ClCl: 121.2
CCCCC(OC)OC -> COC(CC1CC1)OC + [H][H]: 151.1
CCC1CC1 + COCOC -> COC(CC1CC1)OC + C: -29.1
CCC1CCC1 + COC(OC)N(C)C -> COC(CC1CCC1)(OC)N(C)C + C: -10.2
CCCCCC(OC)(OC)N(C)C -> COC(CC1CCC1)(OC)N(C)C + [H][H]: 138.0
COC(CC1CCC1)(OC)N(C)CCl + Cl -> COC(CC1CCC1)(OC)N(C)C + ClCl: 137.5
CCC(C)CC(OC)(OC)N(C)C -> COC(CC1CCC1)(OC)N(C)C + [H][H]: 143.0
CC1CCC1 + COC(C)(OC)N(C)C -> COC(CC1CCC1)(OC)N(C)C + C: -2.5
COC(CC1CCC1)(OCCl)N(C)C + Cl -> COC(CC1CCC1)(OC)N(C)C + ClCl: 129.8
CCC1CCC1 + COC(OC)[Si](C)(C)C -> COC(CC1CCC1)(OC)[Si](C)(C)C + C: -22.5
COC(CC1CCC1)(OCCl)[Si](C)(C)C + Cl -> COC(CC1CCC1)(OC)[Si](C)(C)C + ClCl: 129.1
COC(CC1CCC1)(OC)[Si](C)(C)CCl + Cl -> COC(CC1CCC1)(OC)[Si](C)(C)C + ClCl: 101.2
CCC(C)CC(OC)(OC)[Si](C)(C)C -> COC(CC1CCC1)(OC)[Si](C)(C)C + [H][H]: 140.8
CCCCCC(OC)(OC)[Si](C)(C)C -> COC(CC1CCC1)(OC)[Si](C)(C)C + [H][H]: 133.6
CC1CCC1 + COC(C)(OC)[Si](C)(C)C -> COC(CC1CCC1)(OC)[Si](C)(C)C + C: -8.6
CCC1CO1 + COC(OC)P(C)C -> COC(CC1CO1)(OC)P(C)C + C: -16.3
COC(CC(O)CO)(OC)P(C)C -> COC(CC1CO1)(OC)P(C)C + O: 92.1
COC(CC1CO1)(OCCl)P(C)C + Cl -> COC(CC1CO1)(OC)P(C)C + ClCl: 123.3
CC1CO1 + COC(C)(OC)P(C)C -> COC(CC1CO1)(OC)P(C)C + C: -6.8
COC(CC1(Cl)CO1)(OC)P(C)C + Cl -> COC(CC1CO1)(OC)P(C)C + ClCl: 120.6
COC(CC1CO1)OC + Cc1ccncc1 -> COC(CC1CO1)(OC)c1ccncc1 + C: -22.9
COC(CC1CO1)(OC)c1ccncc1[N+](=O)[O-] + O -> COC(CC1CO1)(OC)c1ccncc1 + O[N+](=O)[O-]: 101.0
COC(CC(O)CO)(OC)c1ccncc1 -> COC(CC1CO1)(OC)c1ccncc1 + O: 98.1
COC(CC1CO1)(OC)c1ccnc([N+](=O)[O-])c1 + O -> COC(CC1CO1)(OC)c1ccncc1 + O[N+](=O)[O-]: 119.5
COC(CC1CO1)(OC)c1ccncc1Cl + Cl -> COC(CC1CO1)(OC)c1ccncc1 + ClCl: 107.7
CCC1CO1 + COC(OC)c1ccncc1 -> COC(CC1CO1)(OC)c1ccncc1 + C: -29.9
COC(CC1CO1)(OC)c1ccnc(Cl)c1 + Cl -> COC(CC1CO1)(OC)c1ccncc1 + ClCl: 124.9
COC(CC1OC1Cl)(OC)c1ccncc1 + Cl -> COC(CC1CO1)(OC)c1ccncc1 + ClCl: 125.5
CCC=O + COC(OC)C1CO1 -> COC(CC=O)(OC)C1CO1 + C: -23.4
COC(CC=O)(OC)C(O)CO -> COC(CC=O)(OC)C1CO1 + O: 94.1
COC(CCO)(OC)C1CO1 -> COC(CC=O)(OC)C1CO1 + [H][H]: 79.5
CN=CCC(OC)(OC)C1CO1 + O -> COC(CC=O)(OC)C1CO1 + CN: 21.1
C=O + CCC(OC)(OC)C1CO1 -> COC(CC=O)(OC)C1CO1 + C: -39.8
COC(CC=O)(OC)C1(Cl)CO1 + Cl -> COC(CC=O)(OC)C1CO1 + ClCl: 123.0
COC(CC=O)(OCCl)C1CO1 + Cl -> COC(CC=O)(OC)C1CO1 + ClCl: 127.6
COC(CC(O)O)(OC)C1CO1 -> COC(CC=O)(OC)C1CO1 + O: 30.9